# Isomers, computed (isolated molecules, 298.15 K)

## C10H12BNO3 (±0.7 kcal/mol)

{"isomer": "Cc1ccc(CC(=O)/N=C\\B(O)O)cc1", "enthalpy_above_the_lowest_of_these_kcal_per_mol": 0.0}
{"isomer": "OB(O)c1coc(CCc2cc[nH]c2)c1", "enthalpy_above_the_lowest_of_these_kcal_per_mol": 7.4}

## C14H22O2 (±0.7 kcal/mol)

{"isomer": "COc1ccc([C@@H](CO)CC(C)(C)C)cc1", "enthalpy_above_the_lowest_of_these_kcal_per_mol": 0.0}
{"isomer": "COC(CCc1ccccc1)(OC)C(C)C", "enthalpy_above_the_lowest_of_these_kcal_per_mol": 7.3}

## C5H7BrO3 (±0.19 kcal/mol)

{"isomer": "CC(=O)O/C=C\\[C@@H](O)Br", "enthalpy_above_the_lowest_of_these_kcal_per_mol": 0.0}
{"isomer": "CC(=O)O/C=C/[C@@H](O)Br", "enthalpy_above_the_lowest_of_these_kcal_per_mol": 0.2}